## Bond strengths (calculated, isolated molecules, 298.15 K, machine-learned potential, ±0.02 eV)

### O=CC1NC(=O)C1c1cccs1

bond	radicals formed	bond dissociation enthalpy (eV)
C-C	[CH]=O + O=C1N[CH]C1c1cccs1	3.543
C-C	O=CC1[CH]C(=O)N1 + [c]1cccs1	4.714
C-H	O=[C]C1NC(=O)C1c1cccs1 + [H]	3.919
C-H	O=C[C]1NC(=O)C1c1cccs1 + [H]	3.643
N-H	O=CC1[N]C(=O)C1c1cccs1 + [H]	4.743
C-H	O=CC1NC(=O)[C]1c1cccs1 + [H]	3.627
C-H	O=CC1NC(=O)C1c1[c]ccs1 + [H]	5.051
C-H	O=CC1NC(=O)C1c1c[c]cs1 + [H]	5.021
C-H	O=CC1NC(=O)C1c1cc[c]s1 + [H]	5.108

### CCOC1CCCC1

bond	radicals formed	bond dissociation enthalpy (eV)
C-C	[CH3] + [CH2]OC1CCCC1	3.788
C-O	[CH2]C + [O]C1CCCC1	3.670
C-O	CC[O] + [CH]1CCCC1	3.649
C-H	[CH2]COC1CCCC1 + [H]	4.440
C-H	C[CH]OC1CCCC1 + [H]	4.079
C-H	CCO[C]1CCCC1 + [H]	4.073
C-H	CCOC1[CH]CCC1 + [H]	4.209
C-H	CCOC1C[CH]CC1 + [H]	4.190

### COC(=O)C(C)CBr

bond	radicals formed	bond dissociation enthalpy (eV)
C-O	[CH3] + CC(CBr)C([O])=O	3.843
C-O	C[O] + CC([C]=O)CBr	4.360
C-C	CO[C]=O + C[CH]CBr	3.826
C-C	COC(=O)[CH]CBr + [CH3]	3.591
C-C	C[CH]C(=O)OC + [CH2]Br	3.559
C-Br	[CH2]C(C)C(=O)OC + [Br]	3.093
C-H	[CH2]OC(=O)C(C)CBr + [H]	4.330
C-H	COC(=O)[C](C)CBr + [H]	3.880
C-H	[CH2]C(CBr)C(=O)OC + [H]	4.434
C-H	COC(=O)C(C)[CH]Br + [H]	4.319

### C=CCN(C)C(=O)CBr

bond	radicals formed	bond dissociation enthalpy (eV)
C-C	[CH]=C + [CH2]N(C)C(=O)CBr	4.059
C-N	[CH2]C=C + C[N]C(=O)CBr	3.289
C-N	C=CC[N]C(=O)CBr + [CH3]	3.909
C-N	C=CC[N]C + O=[C]CBr	3.964
C-C	C=CCN(C)[C]=O + [CH2]Br	3.624
C-Br	[CH2]C(=O)N(C)CC=C + [Br]	2.841
C-H	[CH]=CCN(C)C(=O)CBr + [H]	4.844
C-H	C=[C]CN(C)C(=O)CBr + [H]	4.729
C-H	C=C[CH]N(C)C(=O)CBr + [H]	3.650
C-H	[CH2]N(CC=C)C(=O)CBr + [H]	4.061
C-H	C=CCN(C)C(=O)[CH]Br + [H]	4.164

### O=C1CC(O)CCN1Cl

bond	radicals formed	bond dissociation enthalpy (eV)
C-O	O=C1C[CH]CCN1Cl + [OH]	4.164
Cl-N	O=C1CC(O)CC[N]1 + [Cl]	2.733
C-H	O=C1[CH]C(O)CCN1Cl + [H]	4.175
C-H	O=C1C[C](O)CCN1Cl + [H]	4.134
O-H	[O]C1CCN(Cl)C(=O)C1 + [H]	4.668
C-H	O=C1CC(O)[CH]CN1Cl + [H]	4.418
C-H	O=C1CC(O)C[CH]N1Cl + [H]	4.079

### CCCN=CC1CCC1

bond	radicals formed	bond dissociation enthalpy (eV)
C-C	[CH3] + [CH2]CN=CC1CCC1	3.921
C-C	[CH2]C + [CH2]N=CC1CCC1	3.374
C-N	[CH2]CC + [N]=CC1CCC1	3.274
C-C	[CH]=NCCC + [CH]1CCC1	3.947
C-H	[CH2]CCN=CC1CCC1 + [H]	4.413
C-H	C[CH]CN=CC1CCC1 + [H]	4.328
C-H	CC[CH]N=CC1CCC1 + [H]	3.742
C-H	CCCN=[C]C1CCC1 + [H]	4.188
C-H	CCCN=C[C]1CCC1 + [H]	3.797
C-H	CCCN=CC1[CH]CC1 + [H]	4.361
C-H	CCCN=CC1C[CH]C1 + [H]	4.348

### COc1ccc(CCC(Br)c2ccco2)cc1

bond	radicals formed	bond dissociation enthalpy (eV)
C-O	[CH3] + [O]c1ccc(CCC(Br)c2ccco2)cc1	2.782
C-O	C[O] + BrC(CCc1cc[c]cc1)c1ccco1	4.415
C-C	COc1cc[c]cc1 + [CH2]CC(Br)c1ccco1	4.558
C-C	[CH2]c1ccc(OC)cc1 + [CH2]C(Br)c1ccco1	3.327
C-C	[CH2]Cc1ccc(OC)cc1 + Br[CH]c1ccco1	3.410
C-Br	COc1ccc(CC[CH]c2ccco2)cc1 + [Br]	2.456
C-C	COc1ccc(CC[CH]Br)cc1 + [c]1ccco1	4.810
C-H	[CH2]Oc1ccc(CCC(Br)c2ccco2)cc1 + [H]	4.230
C-H	COc1[c]cc(CCC(Br)c2ccco2)cc1 + [H]	4.875
C-H	COc1c[c]c(CCC(Br)c2ccco2)cc1 + [H]	4.871
C-H	COc1ccc([CH]CC(Br)c2ccco2)cc1 + [H]	3.869
C-H	COc1ccc(C[CH]C(Br)c2ccco2)cc1 + [H]	4.306
C-H	COc1ccc(CC[C](Br)c2ccco2)cc1 + [H]	3.650
C-H	COc1ccc(CCC(Br)c2[c]cco2)cc1 + [H]	5.217
C-H	COc1ccc(CCC(Br)c2c[c]co2)cc1 + [H]	5.203
C-H	COc1ccc(CCC(Br)c2cc[c]o2)cc1 + [H]	5.199

### C#CC1CCN(Cc2ccccc2)CC1

bond	radicals formed	bond dissociation enthalpy (eV)
C-C	[C]#C + [CH]1CCN(Cc2ccccc2)CC1	5.404
C-N	C#CC1CC[N]CC1 + [CH2]c1ccccc1	3.037
C-C	C#CC1CCN([CH2])CC1 + [c]1ccccc1	4.140
C-H	[C]#CC1CCN(Cc2ccccc2)CC1 + [H]	5.771
C-H	C#C[C]1CCN(Cc2ccccc2)CC1 + [H]	3.795
C-H	C#CC1[CH]CN(Cc2ccccc2)CC1 + [H]	4.397
C-H	C#CC1C[CH]N(Cc2ccccc2)CC1 + [H]	3.994
C-H	C#CC1CCN([CH]c2ccccc2)CC1 + [H]	3.667
C-H	C#CC1CCN(Cc2[c]cccc2)CC1 + [H]	4.915
C-H	C#CC1CCN(Cc2c[c]ccc2)CC1 + [H]	4.873
C-H	C#CC1CCN(Cc2cc[c]cc2)CC1 + [H]	4.889